**Reaction enthalpies from bond strengths (computed, gas phase, 298.15 K, bond dissociation enthalpies in kJ/mol, from a machine-learned potential, ±2 kJ/mol)**

Clc1ccc(Cc2cccc(Cl)c2)cc1 + hydrogen chloride (Cl) -> Clc1cccc(Cl)c1 + Cc1ccc(Cl)cc1; broken C-C in Clc1ccc(Cc2cccc(Cl)c2)cc1 378.5, Cl-H in hydrogen chloride (Cl) 431.1; formed C-Cl in Clc1cccc(Cl)c1 403.2, C-H in Cc1ccc(Cl)cc1 373.9; ΔH 809.6 - 777.1 = 32.5 kJ/mol

FC(F)Cc1cccc(C2CC2)c1 + methane (C) -> methylcyclopropane (CC1CC1) + FC(F)Cc1ccccc1; broken C-C in FC(F)Cc1cccc(C2CC2)c1 472.6, C-H in methane (C) 438.0; formed C-C in methylcyclopropane (CC1CC1) 412.3, C-H in FC(F)Cc1ccccc1 471.9; ΔH 910.6 - 884.2 = 26.4 kJ/mol

FCCc1cccc(Cl)c1 + hydrogen peroxide (OO) -> Oc1cc(Cl)cc(CCF)c1 + water (O); broken C-H in FCCc1cccc(Cl)c1 472.5, O-O in hydrogen peroxide (OO) 209.5; formed C-O in Oc1cc(Cl)cc(CCF)c1 467.2, H-O in water (O) 496.4; ΔH 682.0 - 963.6 = -281.6 kJ/mol

Fc1cccc(CCCl)c1 + chloromethane (CCl) -> methane (C) + Fc1cccc(C(Cl)CCl)c1; broken H-C in Fc1cccc(CCCl)c1 369.9, C-Cl in chloromethane (CCl) 349.7; formed H-C in methane (C) 438.0, C-Cl in Fc1cccc(C(Cl)CCl)c1 299.3; ΔH 719.6 - 737.3 = -17.7 kJ/mol

Fc1cccc(CCc2ccccc2)c1 + chlorine (ClCl) -> Fc1cccc(CCl)c1 + chloromethylbenzene (ClCc1ccccc1); broken C-C in Fc1cccc(CCc2ccccc2)c1 277.6, Cl-Cl in chlorine (ClCl) 242.0; formed C-Cl in Fc1cccc(CCl)c1 297.9, C-Cl in chloromethylbenzene (ClCc1ccccc1) 299.6; ΔH 519.6 - 597.5 = -77.9 kJ/mol